Reaction enthalpies from bond strengths, calculated (isolated molecules, 298.15 K, bond dissociation enthalpies in kJ/mol, ±2 kJ/mol)

O=C(CCCl)C(O)CF + methane (C) → CCF + O=C(CO)CCCl; broken C-C in O=C(CCCl)C(O)CF 302.4, C-H in methane (C) 438.0; formed C-C in CCF 388.2, C-H in O=C(CO)CCCl 336.2; ΔH 740.4 - 724.4 = 16.0 kJ/mol

O=C(CO)C(O)Cc1ccccc1 + hydrogen chloride (Cl) → O=C(Cl)CO + (2-hydroxyethyl)benzene (OCCc1ccccc1); broken C-C in O=C(CO)C(O)Cc1ccccc1 347.4, Cl-H in hydrogen chloride (Cl) 431.1; formed C-Cl in O=C(Cl)CO 354.9, C-H in (2-hydroxyethyl)benzene (OCCc1ccccc1) 399.0; ΔH 778.5 - 753.9 = 24.6 kJ/mol